# Tautomers, calculated (gas phase, 298.15 K, from a machine-learned potential, ±1.4 kJ/mol)

{"tautomer_a": "C=CCCC(=O)S", "tautomer_b": "C=CCCC(O)=S", "delta_h_a_to_b_kj_per_mol": 19, "delta_g_a_to_b_kj_per_mol": 20}
{"tautomer_a": "C=CCCC(=O)S", "tautomer_b": "C=CCC=C(O)S", "delta_h_a_to_b_kj_per_mol": 73, "delta_g_a_to_b_kj_per_mol": 71}